Relaxed molecules: computed positions (nm); atoms in the order of the SMILES, hydrogens last

atom,x (nm),y (nm),z (nm)
C1,-0.0650,-0.1060,-0.3058
C2,0.0088,-0.0212,-0.2347
C3,-0.0478,0.0672,-0.1278
O4,-0.0363,0.2044,-0.1600
N5,0.0210,0.0406,-0.0034
C6,-0.0314,0.0957,0.1126
C7,-0.0009,0.0544,0.2366
C8,0.0938,-0.0589,0.2621
O9,0.0615,-0.1769,0.1872
H10,-0.0215,-0.1677,-0.3830
H11,-0.1714,-0.1153,-0.2886
H12,0.1154,-0.0117,-0.2525
H13,-0.1557,0.0504,-0.1199
H14,0.0569,0.2268,-0.1520
H15,0.0525,-0.0548,0.0078
H16,-0.0976,0.1798,0.0964
H17,-0.0446,0.1064,0.3205
H18,0.0977,-0.0822,0.3686
H19,0.1948,-0.0334,0.2301
H20,-0.0302,-0.1981,0.2060

SMILES: C=C[C@H](O)N/C=C\CO

atom,x (nm),y (nm),z (nm)
F1,-0.1570,-0.0966,-0.3503
C2,-0.1958,-0.0287,-0.2411
C3,-0.1118,-0.0029,-0.1411
C4,0.0271,-0.0444,-0.1378
C5,0.1108,-0.0156,-0.0369
C6,0.0735,0.0643,0.0828
C7,-0.0088,0.0010,0.1924
C8,0.1364,0.0319,0.2152
H9,-0.2995,0.0007,-0.2456
H10,-0.1523,0.0522,-0.0573
H11,0.0634,-0.1019,-0.2219
H12,0.2130,-0.0512,-0.0430
H13,0.0536,0.1692,0.0644
H14,-0.0367,-0.1023,0.1788
H15,-0.0822,0.0623,0.2426
H16,0.1613,0.1135,0.2813
H17,0.2052,-0.0514,0.2174

SMILES: F/C=C\C=C/C1CC1